Reaction enthalpies from bond strengths, calculated (gas phase, 298.15 K, bond dissociation enthalpies in kJ/mol, ±3 kJ/mol)

O=CC=CC(O)c1ccc(F)cc1 + OO → OC(O)c1ccc(F)cc1 + O=CC=CO: ΔH -290.6 kJ/mol
  broken: C-C in O=CC=CC(O)c1ccc(F)cc1 365.5, O-O in OO 209.5
  formed: C-O in OC(O)c1ccc(F)cc1 367.6, C-O in O=CC=CO 498.0

O=[N+]([O-])C=CC(O)Cc1ccccc1 + S → Sc1ccccc1 + CC(O)C=C[N+](=O)[O-]: ΔH 25.6 kJ/mol
  broken: C-C in O=[N+]([O-])C=CC(O)Cc1ccccc1 441.0, S-H in S 380.5
  formed: C-S in Sc1ccccc1 366.4, C-H in CC(O)C=C[N+](=O)[O-] 429.5